## Enthalpies of homolysis, computed (gas phase, 298.15 K, ±2 kJ/mol)

### COc1ccc(C=CN(C)CC(F)F)cc1

bond	radicals formed	enthalpy of homolysis (kJ/mol)
C-F	COc1ccc(C=CN(C)C[CH]F)cc1 + fluorine atom, [F]	505
C-C	COc1cc[c]cc1 + [CH]=CN(C)CC(F)F	496
C-H	COc1[c]cc(C=CN(C)CC(F)F)cc1 + hydrogen atom, [H]	470
C-H	COc1c[c]c(C=CN(C)CC(F)F)cc1 + hydrogen atom, [H]	466
C-H	COc1ccc(C=[C]N(C)CC(F)F)cc1 + hydrogen atom, [H]	441
C-H	COc1ccc([C]=CN(C)CC(F)F)cc1 + hydrogen atom, [H]	440
C-O	methoxy radical, C[O] + CN(C=Cc1cc[c]cc1)CC(F)F	425
C-H	COc1ccc(C=CN(C)C[C](F)F)cc1 + hydrogen atom, [H]	424
C-H	[CH2]Oc1ccc(C=CN(C)CC(F)F)cc1 + hydrogen atom, [H]	407
C-N	[CH]=Cc1ccc(OC)cc1 + C[N]CC(F)F	398
C-H	[CH2]N(C=Cc1ccc(OC)cc1)CC(F)F + hydrogen atom, [H]	383
C-H	COc1ccc(C=CN(C)[CH]C(F)F)cc1 + hydrogen atom, [H]	378
C-C	[CH2]N(C)C=Cc1ccc(OC)cc1 + F[CH]F	354
C-N	C[N]C=Cc1ccc(OC)cc1 + [CH2]C(F)F	270
C-N	COc1ccc(C=C[N]CC(F)F)cc1 + methyl radical, [CH3]	263
C-O	methyl radical, [CH3] + CN(C=Cc1ccc([O])cc1)CC(F)F	243

### CC(=O)Oc1coc(CO)n1

bond	radicals formed	enthalpy of homolysis (kJ/mol)
C-H	CC(=O)Oc1[c]oc(CO)n1 + hydrogen atom, [H]	515
C-C	CC(=O)Oc1co[c]n1 + [CH2]O	455
O-H	CC(=O)Oc1coc(C[O])n1 + hydrogen atom, [H]	451
C-O	CC([O])=O + OCc1n[c]co1	446
C-H	[CH2]C(=O)Oc1coc(CO)n1 + hydrogen atom, [H]	411
C-C	methyl radical, [CH3] + O=[C]Oc1coc(CO)n1	405
C-H	CC(=O)Oc1coc([CH]O)n1 + hydrogen atom, [H]	340
C-O	[CH2]c1nc(OC(C)=O)co1 + hydroxyl radical, [OH]	336
C-O	acetyl radical, C[C]=O + [O]c1coc(CO)n1	297